# Computed reaction enthalpies from bond strengths (isolated molecules, 298.15 K, bond dissociation enthalpies in kJ/mol, machine-learned potential, ±2 kJ/mol)

COC(=O)C=C(C)Cl + N (ammonia) → CON + CC(Cl)=CC=O: ΔH 257.3 kJ/mol
  broken: O-C in COC(=O)C=C(C)Cl 414.0, N-H in N (ammonia) 448.6
  formed: O-N in CON 231.3, C-H in CC(Cl)=CC=O 374.0

C=CCC(=O)COC + O (water) → COCO + C=CCC=O: ΔH 46.2 kJ/mol
  broken: C-C in C=CCC(=O)COC 330.2, O-H in O (water) 496.4
  formed: C-O in COCO 408.7, C-H in C=CCC=O 371.7

O=CCNC(=O)NCC=O + C (methane) → CC(=O)NCC=O + NCC=O: ΔH 43.9 kJ/mol
  broken: C-N in O=CCNC(=O)NCC=O 401.4, C-H in C (methane) 438.0
  formed: C-C in CC(=O)NCC=O 373.9, N-H in NCC=O 421.6